Proton affinities of N#Cc1ccc(S)o1 (calculated, isolated molecules, 298.15 K, ±0.02 eV)

| ion formed | atom | proton affinity (eV) |
| --- | --- | --- |
| [NH+]#Cc1ccc(S)o1 | N | 8.352 |
| N#Cc1ccc([SH2+])o1 | S | 7.470 |